## Calculated bonds broken and formed (isolated molecules, 298.15 K, bond dissociation enthalpies in kcal/mol, ±0.5 kcal/mol)

CCc1coc(Cl)n1 + Cl (hydrogen chloride) → CCc1nc(Cl)oc1Cl + [H][H] (hydrogen); broken C-H in CCc1coc(Cl)n1 121.8, Cl-H in Cl (hydrogen chloride) 103.0; formed C-Cl in CCc1nc(Cl)oc1Cl 102.0, H-H in [H][H] (hydrogen) 104.1; ΔH 224.8 - 206.1 = 18.7 kcal/mol